Electron affinities of radicals (calculated, isolated molecules, 298.15 K, from a machine-learned potential, ±0.6 kcal/mol):

radical: anion | electron affinity (kcal/mol)
CC(=O)O[C](N)C(=O)NCC=O: CC(=O)O[C-](N)C(=O)NCC=O | 31.6
CC(=O)O[C](N)C(=O)NCC(F)(F)F: CC(=O)O[C-](N)C(=O)NCC(F)(F)F | 37.6
CC(=O)OC(N)C(=O)N[CH]C(N)=O: CC(=O)OC(N)C(=O)N[CH-]C(N)=O | 41.7
CC(=O)O[C](N)C(=O)NCC(N)=O: CC(=O)O[C-](N)C(=O)NCC(N)=O | 44.7
CC(=O)OC(N)C(=O)N[CH]C=O: CC(=O)OC(N)C(=O)N[CH-]C=O | 49.0
[CH2]C(=O)OC(N)C(=O)NCC=O: [CH2-]C(=O)OC(N)C(=O)NCC=O | 54.3
[CH2]C(=O)OC(N)C(=O)NCC(F)(F)F: [CH2-]C(=O)OC(N)C(=O)NCC(F)(F)F | 60.1
[CH2]C(=O)OC(N)C(=O)NCC(N)=O: [CH2-]C(=O)OC(N)C(=O)NCC(N)=O | 62.2
CC(=O)OC(N)C(=O)NCC([NH])=O: CC(=O)OC(N)C(=O)NCC([NH-])=O | 77.3
CC(=O)OC(N)C(=O)[N]CC=O: CC(=O)OC(N)C(=O)[N-]CC=O | 79.4
CC(=O)OC(N)C(=O)[N]CC(N)=O: CC(=O)OC(N)C(=O)[N-]CC(N)=O | 80.0
CC(=O)OC(N)C(=O)[N]CC(F)(F)F: CC(=O)OC(N)C(=O)[N-]CC(F)(F)F | 83.1